# Effects of one substituent (computed, gas phase, 298.15 K, machine-learned potential, ±2 kJ/mol)

## Bond dissociation enthalpy

substituent,molecule,product,bond dissociation enthalpy (kJ/mol)
amino,NCCCOc1ccccc1,N[CH]CCOc1ccccc1 + [H],385.4
hydroxy,OCCCOc1ccccc1,O[CH]CCOc1ccccc1 + [H],392.5
chloromethyl,ClCCCCOc1ccccc1,ClC[CH]CCOc1ccccc1 + [H],411.9
bromo,BrCCCOc1ccccc1,Br[CH]CCOc1ccccc1 + [H],415.9
tert-butyl,CC(C)(C)CCCOc1ccccc1,CC(C)(C)[CH]CCOc1ccccc1 + [H],416.7
H,CCCOc1ccccc1,[CH2]CCOc1ccccc1 + [H],425.4

substituent,molecule,product,bond dissociation enthalpy (kJ/mol)
tert-butyl,CC(C)(C)COc1ccccc1,CC(C)(C)COc1c[c]ccc1 + [H],469.9
ethyl,CCCOc1ccccc1,CCCOc1c[c]ccc1 + [H],470.0
amino,NCOc1ccccc1,NCOc1c[c]ccc1 + [H],470.1
benzyl,c1ccc(CCOc2ccccc2)cc1,[c]1cccc(OCCc2ccccc2)c1 + [H],470.2
aminomethyl,NCCOc1ccccc1,NCCOc1c[c]ccc1 + [H],470.2
hydroxy,OCOc1ccccc1,OCOc1c[c]ccc1 + [H],470.5
methylthio,CSCOc1ccccc1,CSCOc1c[c]ccc1 + [H],470.6
mercapto,SCOc1ccccc1,SCOc1c[c]ccc1 + [H],470.8
formyl,O=CCOc1ccccc1,O=CCOc1c[c]ccc1 + [H],471.0
methoxycarbonyl,COC(=O)COc1ccccc1,COC(=O)COc1c[c]ccc1 + [H],471.2
carbamoyl,NC(=O)COc1ccccc1,NC(=O)COc1c[c]ccc1 + [H],471.4
bromo,BrCOc1ccccc1,BrCOc1c[c]ccc1 + [H],471.8

## Proton affinity

substituent,molecule,product,proton affinity (kJ/mol)
fluoro,CCCOC(=O)C(N)F,CCCOC(=[OH+])C(N)F,833.6
trifluoromethyl,CCCOC(=O)C(N)C(F)(F)F,CCCOC(=[OH+])C(N)C(F)(F)F,846.4
methylsulfonyl,CCCOC(=O)C(N)S(C)(=O)=O,CCCOC(=[OH+])C(N)S(C)(=O)=O,847.8
mercapto,CCCOC(=O)C(N)S,CCCOC(=[OH+])C(N)S,863.9
methylthio,CCCOC(=O)C(N)SC,CCCOC(=[OH+])C(N)SC,873.1
methoxy,CCCOC(=O)C(N)OC,CCCOC(=[OH+])C(N)OC,873.5
acetoxy,CCCOC(=O)C(N)OC(C)=O,CCCOC(=[OH+])C(N)OC(C)=O,881.3
dimethylamino,CCCOC(=O)C(N)N(C)C,CCCOC(=[OH+])C(N)N(C)C,888.0
hydroxymethyl,CCCOC(=O)C(N)CO,CCCOC(=[OH+])C(N)CO,895.6
benzyl,CCCOC(=O)C(N)Cc1ccccc1,CCCOC(=[OH+])C(N)Cc1ccccc1,899.0
ethyl,CCCOC(=O)C(N)CC,CCCOC(=[OH+])C(N)CC,899.0
isopropyl,CCCOC(=O)C(N)C(C)C,CCCOC(=[OH+])C(N)C(C)C,902.1